Conformers of C[Si](C)(C)[C@@]12NC[C@H](OCc3ccncn3)C[C@H]1CCO2, calculated (gas phase, atoms numbered as in the SMILES, hydrogens last, ±0.1 kcal/mol):

| conformer | shape | ΔE (kcal/mol) |
| --- | --- | --- |
| 1 | C1-Si2-C5-N6 32°; C7-C8-O9-C10 157°; C8-O9-C10-C11 180°; O9-C10-C11-C12 -5°; Si2 on C5 axial; O21 on C5 equatorial; O9 on C8 axial; C19 on C18 equatorial | 0.00 |
| 2 | C1-Si2-C5-N6 149°; C7-C8-O9-C10 79°; C8-O9-C10-C11 -164°; O9-C10-C11-C12 16°; Si2 on C5 axial; O21 on C5 equatorial; O9 on C8 axial; C19 on C18 equatorial | 0.11 |
| 3 | C1-Si2-C5-N6 150°; C7-C8-O9-C10 172°; C8-O9-C10-C11 102°; O9-C10-C11-C12 31°; Si2 on C5 axial; O21 on C5 equatorial; O9 on C8 axial; C19 on C18 equatorial | 0.53 |
| 4 | C1-Si2-C5-N6 34°; C7-C8-O9-C10 62°; C8-O9-C10-C11 69°; O9-C10-C11-C12 28°; Si2 on C5 axial; O21 on C5 equatorial; O9 on C8 axial; C19 on C18 equatorial | 0.76 |
| 5 | C1-Si2-C5-N6 62°; C7-C8-O9-C10 166°; C8-O9-C10-C11 -71°; O9-C10-C11-C12 -28° | 2.62 |